Enthalpies of isomers (computed, isolated molecules, 298.15 K, ±0.013 eV)

C8H9FO2:

{"isomer": "CC#C[C@H](O)/C=C/C(=O)CF", "enthalpy_above_the_lowest_of_these_ev": 0.000}
{"isomer": "CC#C[C@H](O)/C=C\\C(=O)CF", "enthalpy_above_the_lowest_of_these_ev": 0.045}

C5H10O3:

{"isomer": "CCC(=O)[C@H](O)OC", "enthalpy_above_the_lowest_of_these_ev": 0.000}
{"isomer": "CO[C@H](O)C[C@@H]1CO1", "enthalpy_above_the_lowest_of_these_ev": 1.128}